Calculated bond strengths (gas phase, 298.15 K, ±0.5 kcal/mol)

FC(F)(F)c1ccnc(-c2cccs2)n1

{"bond": "C-F", "radicals_formed": "fluorine atom, [F] + F[C](F)c1ccnc(-c2cccs2)n1", "bond_dissociation_enthalpy_kcal_per_mol": 118.0}
{"bond": "C-C", "radicals_formed": "F[C](F)F + [c]1ccnc(-c2cccs2)n1", "bond_dissociation_enthalpy_kcal_per_mol": 102.3}
{"bond": "C-C", "radicals_formed": "FC(F)(F)c1ccn[c]n1 + [c]1cccs1", "bond_dissociation_enthalpy_kcal_per_mol": 124.4}
{"bond": "C-H", "radicals_formed": "FC(F)(F)c1[c]cnc(-c2cccs2)n1 + hydrogen atom, [H]", "bond_dissociation_enthalpy_kcal_per_mol": 116.3}
{"bond": "C-H", "radicals_formed": "FC(F)(F)c1c[c]nc(-c2cccs2)n1 + hydrogen atom, [H]", "bond_dissociation_enthalpy_kcal_per_mol": 107.0}
{"bond": "C-H", "radicals_formed": "FC(F)(F)c1ccnc(-c2[c]ccs2)n1 + hydrogen atom, [H]", "bond_dissociation_enthalpy_kcal_per_mol": 116.9}
{"bond": "C-H", "radicals_formed": "FC(F)(F)c1ccnc(-c2c[c]cs2)n1 + hydrogen atom, [H]", "bond_dissociation_enthalpy_kcal_per_mol": 115.7}
{"bond": "C-H", "radicals_formed": "FC(F)(F)c1ccnc(-c2cc[c]s2)n1 + hydrogen atom, [H]", "bond_dissociation_enthalpy_kcal_per_mol": 117.4}

FC(F)(F)c1ccnc(Br)n1

{"bond": "C-F", "radicals_formed": "fluorine atom, [F] + F[C](F)c1ccnc(Br)n1", "bond_dissociation_enthalpy_kcal_per_mol": 117.0}
{"bond": "C-C", "radicals_formed": "F[C](F)F + Brc1n[c]ccn1", "bond_dissociation_enthalpy_kcal_per_mol": 102.0}
{"bond": "C-Br", "radicals_formed": "FC(F)(F)c1ccn[c]n1 + bromine atom, [Br]", "bond_dissociation_enthalpy_kcal_per_mol": 77.7}
{"bond": "C-H", "radicals_formed": "FC(F)(F)c1[c]cnc(Br)n1 + hydrogen atom, [H]", "bond_dissociation_enthalpy_kcal_per_mol": 116.7}
{"bond": "C-H", "radicals_formed": "FC(F)(F)c1c[c]nc(Br)n1 + hydrogen atom, [H]", "bond_dissociation_enthalpy_kcal_per_mol": 108.2}

FC(F)(F)c1ccncn1

{"bond": "C-F", "radicals_formed": "fluorine atom, [F] + F[C](F)c1ccncn1", "bond_dissociation_enthalpy_kcal_per_mol": 117.8}
{"bond": "C-C", "radicals_formed": "F[C](F)F + [c]1ccncn1", "bond_dissociation_enthalpy_kcal_per_mol": 102.1}
{"bond": "C-H", "radicals_formed": "FC(F)(F)c1[c]cncn1 + hydrogen atom, [H]", "bond_dissociation_enthalpy_kcal_per_mol": 115.6}
{"bond": "C-H", "radicals_formed": "FC(F)(F)c1c[c]ncn1 + hydrogen atom, [H]", "bond_dissociation_enthalpy_kcal_per_mol": 107.5}
{"bond": "C-H", "radicals_formed": "FC(F)(F)c1ccn[c]n1 + hydrogen atom, [H]", "bond_dissociation_enthalpy_kcal_per_mol": 109.8}